## Computed reaction enthalpies from bond strengths (gas phase, 298.15 K, bond dissociation enthalpies in kcal/mol, ±0.5 kcal/mol)

N#CC1CCCC1C(N)=O + hydrogen ([H][H]) -> ammonia (N) + N#CC1CCCC1C=O; broken N-C in N#CC1CCCC1C(N)=O 100.3, H-H in hydrogen ([H][H]) 104.1; formed N-H in ammonia (N) 107.2, C-H in N#CC1CCCC1C=O 90.1; ΔH 204.4 - 197.3 = 7.1 kcal/mol

N#CC1CCCC1C=O + methane (C) -> acetonitrile (CC#N) + formylcyclopentane (O=CC1CCCC1); broken C-C in N#CC1CCCC1C=O 117.5, C-H in methane (C) 104.7; formed C-C in acetonitrile (CC#N) 122.3, C-H in formylcyclopentane (O=CC1CCCC1) 96.8; ΔH 222.2 - 219.1 = 3.1 kcal/mol

N#CC1CCCC1Cc1ccccc1 + hydrogen chloride (Cl) -> ClC1CCCC1Cc1ccccc1 + hydrogen cyanide (C#N); broken C-C in N#CC1CCCC1Cc1ccccc1 119.9, Cl-H in hydrogen chloride (Cl) 103.0; formed C-Cl in ClC1CCCC1Cc1ccccc1 84.8, C-H in hydrogen cyanide (C#N) 126.3; ΔH 222.9 - 211.1 = 11.8 kcal/mol